# Calculated conformers of C[C@@H](OCc1nn(C)nc1OCF)[C@H]1CCNC[C@@H]1O (gas phase, atoms numbered as in the SMILES, hydrogens last, ±0.1 kcal/mol)

conformer,shape,energy above the lowest (kcal/mol)
1,C1-C2-O3-C4 -77°; C2-O3-C4-C5 -136°; O3-C4-C5-N6 -109°; N9-C10-O11-C12 26°; C10-O11-C12-F13 173°; C2 on C14 equatorial; O20 on C19 equatorial; hydrogen bond O20-H···O3 1.85 Å,0.00
2,C1-C2-O3-C4 -83°; C2-O3-C4-C5 171°; O3-C4-C5-N6 95°; N9-C10-O11-C12 -1°; C10-O11-C12-F13 -180°; C2 on C14 equatorial; O20 on C19 equatorial; hydrogen bond O20-H···O3 1.87 Å,1.71
3,C1-C2-O3-C4 57°; C2-O3-C4-C5 -103°; O3-C4-C5-N6 -70°; N9-C10-O11-C12 -11°; C10-O11-C12-F13 -77°; C2 on C14 equatorial; O20 on C19 equatorial; hydrogen bond O20-H···O3 1.92 Å,2.05
4,C1-C2-O3-C4 -73°; C2-O3-C4-C5 -173°; O3-C4-C5-N6 93°; N9-C10-O11-C12 2°; C10-O11-C12-F13 78°; C2 on C14 equatorial; O20 on C19 equatorial,3.73
5,C1-C2-O3-C4 -84°; C2-O3-C4-C5 173°; O3-C4-C5-N6 97°; N9-C10-O11-C12 2°; C10-O11-C12-F13 178°; C2 on C14 equatorial; O20 on C19 equatorial,3.76